## Bond strengths (calculated, isolated molecules, 298.15 K, machine-learned potential, ±0.02 eV)

### Nc1cc2c(cc1NCc1cccnn1)CCNC2

bond: radicals formed; bond dissociation enthalpy (eV)
- C-N: [NH2] + [c]1cc2c(cc1NCc1cccnn1)CCNC2; 4.519
- C-N: Nc1[c]cc2c(c1)CNCC2 + [NH]Cc1cccnn1; 4.402
- C-N: [NH]c1cc2c(cc1N)CNCC2 + [CH2]c1cccnn1; 2.473
- C-C: [CH2]Nc1cc2c(cc1N)CNCC2 + [c]1cccnn1; 4.051
- N-H: [NH]c1cc2c(cc1NCc1cccnn1)CCNC2 + [H]; 3.580
- C-H: Nc1[c]c2c(cc1NCc1cccnn1)CCNC2 + [H]; 4.889
- C-H: Nc1cc2c([c]c1NCc1cccnn1)CCNC2 + [H]; 4.881
- N-H: Nc1cc2c(cc1[N]Cc1cccnn1)CCNC2 + [H]; 3.561
- C-H: Nc1cc2c(cc1N[CH]c1cccnn1)CCNC2 + [H]; 3.391
- C-H: Nc1cc2c(cc1NCc1[c]ccnn1)CCNC2 + [H]; 4.837
- C-H: Nc1cc2c(cc1NCc1c[c]cnn1)CCNC2 + [H]; 4.820
- C-H: Nc1cc2c(cc1NCc1cc[c]nn1)CCNC2 + [H]; 4.720
- C-H: Nc1cc2c(cc1NCc1cccnn1)[CH]CNC2 + [H]; 3.703
- C-H: Nc1cc2c(cc1NCc1cccnn1)C[CH]NC2 + [H]; 4.006
- N-H: Nc1cc2c(cc1NCc1cccnn1)CC[N]C2 + [H]; 4.092
- C-H: Nc1cc2c(cc1NCc1cccnn1)CCN[CH]2 + [H]; 3.396

### C#Cc1cocc1Cl

- C-C: [C]#C + Clc1[c]coc1; 6.396
- C-Cl: C#Cc1[c]coc1 + [Cl]; 4.387
- C-H: [C]#Cc1cocc1Cl + [H]; 5.659
- C-H: C#Cc1[c]occ1Cl + [H]; 5.236
- C-H: C#Cc1co[c]c1Cl + [H]; 5.281